# Dissociation curves (calculated, gas phase, molecules kept rigid in the shapes that they have in contact, zero with the same shapes far apart, ±0.004 eV)

## C#CCN(C)C and phenol (Oc1ccccc1), C···C

| distance (Å) | interaction energy (eV) |
| --- | --- |
| 3.27 | -0.082 |
| 3.47 | -0.160 |
| 3.67 | -0.178 |
| 3.87 | -0.167 |
| 4.07 | -0.146 |
| 4.37 | -0.111 |
| 4.67 | -0.082 |
| 5.17 | -0.048 |
| 5.67 | -0.029 |
| 6.67 | -0.012 |
| 7.67 | -0.006 |
| 9.67 | -0.002 |

## O=C1CCO1 and fluoroform (FC(F)F), O···C

| distance (Å) | interaction energy (eV) |
| --- | --- |
| 2.66 | -0.101 |
| 2.86 | -0.197 |
| 3.06 | -0.218 |
| 3.26 | -0.207 |
| 3.46 | -0.183 |
| 3.76 | -0.144 |
| 4.06 | -0.112 |
| 4.56 | -0.073 |
| 5.06 | -0.049 |
| 6.06 | -0.025 |
| 7.06 | -0.014 |
| 9.06 | -0.006 |

## C=C(O)C1CC1 and chloroform (ClC(Cl)Cl), O···Cl

| distance (Å) | interaction energy (eV) |
| --- | --- |
| 3.13 | -0.143 |
| 3.33 | -0.219 |
| 3.53 | -0.238 |
| 3.73 | -0.227 |
| 3.93 | -0.202 |
| 4.23 | -0.160 |
| 4.53 | -0.122 |
| 5.03 | -0.075 |
| 5.53 | -0.046 |
| 6.53 | -0.019 |
| 7.53 | -0.008 |
| 9.53 | -0.002 |

## N#C/C=C/N and ammonia (N), H···N

| distance (Å) | interaction energy (eV) |
| --- | --- |
| 1.65 | -0.152 |
| 1.85 | -0.289 |
| 2.05 | -0.320 |
| 2.25 | -0.303 |
| 2.45 | -0.268 |
| 2.75 | -0.212 |
| 3.05 | -0.165 |
| 3.55 | -0.109 |
| 4.05 | -0.074 |
| 5.05 | -0.038 |
| 6.05 | -0.022 |
| 8.05 | -0.010 |

## O=C(O)CP and methyl formate (COC=O), H···O

| distance (Å) | interaction energy (eV) |
| --- | --- |
| 1.36 | -0.105 |
| 1.56 | -0.419 |
| 1.76 | -0.484 |
| 1.96 | -0.450 |
| 2.16 | -0.385 |
| 2.46 | -0.285 |
| 2.76 | -0.207 |
| 3.26 | -0.123 |
| 3.76 | -0.076 |
| 4.76 | -0.033 |
| 5.76 | -0.017 |
| 7.76 | -0.006 |

## C#CC[C@@H]1C=N1 and bromomethane (CBr), C···Br

| distance (Å) | interaction energy (eV) |
| --- | --- |
| 3.38 | -0.071 |
| 3.58 | -0.150 |
| 3.78 | -0.169 |
| 3.98 | -0.159 |
| 4.18 | -0.140 |
| 4.48 | -0.108 |
| 4.78 | -0.081 |
| 5.28 | -0.050 |
| 5.78 | -0.031 |
| 6.78 | -0.014 |
| 7.78 | -0.007 |
| 9.78 | -0.003 |